Computed positions (Å) and forces (eV/Å, ±0.009), distorted molecules. Atoms in the order of the SMILES, hydrogens last

**Cc1ccc([C@@H](Cc2ccncc2)C(=O)O)cc1**

Energy above the relaxed shape: 0.55 eV

C1: at (-1.88, 0.98, 3.84); force (-0.02, 0.01, 0.02)
C2: at (-1.43, 0.38, 2.54); force (0.48, -0.57, 0.44)
C3: at (-0.56, -0.71, 2.53); force (-0.54, 0.69, 0.27)
C4: at (-0.15, -1.30, 1.33); force (1.51, -1.83, 1.02)
C5: at (-0.53, -0.91, 0.11); force (-4.64, 5.69, -0.29)
C6: at (-0.13, -1.39, -1.19); force (0.98, -1.29, -0.96)
C7: at (1.35, -1.08, -1.45); force (0.16, -0.03, -0.25)
C8: at (1.56, 0.40, -1.58); force (-0.02, -0.04, -0.01)
C9: at (1.98, 1.18, -0.50); force (0.01, 0.02, 0.01)
C10: at (2.11, 2.55, -0.66); force (-0.01, 0.01, -0.01)
N11: at (1.86, 3.20, -1.80); force (0.02, 0.00, 0.03)
C12: at (1.46, 2.45, -2.83); force (-0.02, -0.03, -0.01)
C13: at (1.30, 1.07, -2.77); force (0.00, 0.02, 0.00)
C14: at (-0.35, -2.89, -1.18); force (0.14, -0.25, -0.36)
O15: at (0.47, -3.71, -0.84); force (-0.02, 0.00, 0.05)
O16: at (-1.60, -3.22, -1.56); force (0.00, 0.00, 0.02)
C17: at (-1.48, 0.29, 0.12); force (1.68, -2.07, 0.51)
C18: at (-1.88, 0.87, 1.32); force (0.17, -0.28, -0.98)
H19: at (-2.58, 0.32, 4.35); force (0.00, 0.02, -0.01)
H20: at (-1.03, 1.15, 4.51); force (0.00, 0.00, 0.00)
H21: at (-2.38, 1.94, 3.68); force (0.00, 0.00, 0.00)
H22: at (-0.19, -1.11, 3.47); force (0.01, -0.01, -0.05)
H23: at (0.52, -2.14, 1.35); force (0.13, -0.14, 0.41)
H24: at (-0.74, -0.98, -2.00); force (-0.10, 0.13, 0.23)
H25: at (1.66, -1.58, -2.37); force (0.03, 0.02, -0.02)
H26: at (1.94, -1.48, -0.64); force (-0.01, -0.02, 0.01)
H27: at (2.19, 0.72, 0.46); force (0.00, 0.00, 0.01)
H28: at (2.43, 3.17, 0.17); force (0.00, 0.00, 0.00)
H29: at (1.26, 2.98, -3.76); force (0.00, 0.00, 0.00)
H30: at (0.98, 0.52, -3.65); force (0.00, 0.00, 0.00)
H31: at (-1.66, -4.18, -1.48); force (0.00, 0.02, 0.01)
H32: at (-1.84, 0.69, -0.82); force (0.07, -0.09, -0.05)
H33: at (-2.55, 1.72, 1.30); force (-0.02, 0.02, -0.03)

**C(/C=C/c1ccco1)=N/c1cccs1**

Energy above the relaxed shape: 0.51 eV

C1: at (-1.31, -0.50, -1.73); force (-0.32, -0.45, -0.74)
C2: at (-0.85, 0.16, -0.51); force (1.88, -4.09, -1.10)
C3: at (-1.30, 1.30, -0.12); force (-3.10, 4.90, -0.51)
C4: at (-0.92, 2.03, 1.06); force (0.12, -0.11, -0.33)
C5: at (-1.30, 3.25, 1.54); force (0.32, 0.13, 0.64)
C6: at (-0.56, 3.46, 2.77); force (0.31, -2.86, -1.82)
C7: at (0.21, 2.31, 2.90); force (0.16, 0.75, 0.40)
O8: at (0.03, 1.46, 1.86); force (-0.46, 0.59, 0.41)
N9: at (-0.95, -1.61, -2.31); force (-0.07, 1.67, 0.97)
C10: at (0.17, -2.23, -1.81); force (-0.12, -1.97, 0.21)
C11: at (1.42, -1.82, -1.47); force (1.41, 1.61, -0.01)
C12: at (2.34, -2.87, -1.14); force (-2.26, 0.03, -0.62)
C13: at (1.71, -4.09, -1.22); force (1.18, 0.10, 0.55)
S14: at (0.11, -3.97, -1.67); force (-1.21, 0.23, -0.58)
H15: at (-2.12, 0.01, -2.22); force (-0.45, 0.21, -0.21)
H16: at (-0.13, -0.36, 0.09); force (0.25, -0.18, 0.21)
H17: at (-2.06, 1.86, -0.79); force (1.25, -0.94, 1.19)
H18: at (-2.00, 3.95, 1.10); force (0.10, -0.29, 0.00)
H19: at (-0.61, 4.25, 3.43); force (-0.05, 1.42, 1.13)
H20: at (0.94, 2.00, 3.64); force (-0.32, 0.14, -0.28)
H21: at (1.70, -0.74, -1.52); force (-0.14, -0.94, 0.08)
H22: at (3.34, -2.74, -0.89); force (1.43, 0.24, 0.40)
H23: at (2.13, -5.04, -0.98); force (0.09, -0.18, -0.01)

**C[C@@H](F)CC1CCC1**

Energy above the relaxed shape: 4.58 eV

C1: at (2.18, -2.15, 0.52); force (2.09, 1.05, 3.60)
C2: at (0.87, -1.52, 0.53); force (-0.86, 2.98, 3.61)
F3: at (0.40, -1.66, 1.94); force (0.48, 0.25, -1.36)
C4: at (0.87, 0.09, 0.24); force (2.52, -4.94, -0.02)
C5: at (-0.45, 0.56, 0.27); force (-6.04, 2.65, 1.11)
C6: at (-0.59, 2.05, -0.33); force (-7.76, -2.03, 9.63)
C7: at (-2.00, 1.58, -0.89); force (-0.78, 2.68, -1.38)
C8: at (-1.65, 0.12, -0.84); force (14.38, 10.90, -2.89)
H9: at (2.61, -2.15, -0.43); force (0.93, -0.42, -1.64)
H10: at (2.15, -3.08, 1.05); force (-0.28, -1.03, -0.60)
H11: at (2.94, -1.62, 1.29); force (-1.71, -0.40, -1.98)
H12: at (0.06, -2.00, 0.04); force (-0.24, -0.33, -1.04)
H13: at (1.27, 0.02, -0.80); force (0.10, 1.01, 0.54)
H14: at (1.51, 0.62, 0.99); force (-0.14, -0.54, -0.87)
H15: at (-1.02, 0.52, 1.41); force (1.93, 0.12, -3.10)
H16: at (-0.64, 2.86, 0.63); force (0.13, -1.90, -2.92)
H17: at (0.04, 2.32, -0.95); force (5.74, 2.13, -5.71)
H18: at (-2.85, 1.81, -0.19); force (0.91, -0.11, -0.37)
H19: at (-2.30, 2.10, -1.89); force (0.47, -1.28, 1.62)
H20: at (-2.23, -0.49, -0.70); force (-11.03, -11.35, 3.37)
H21: at (-1.00, -0.21, -1.71); force (-0.83, 0.55, 0.43)

**C[S@@](=O)CC(=N)CC#N**

Energy above the relaxed shape: 1.95 eV

C1: at (1.85, -0.07, 1.70); force (-0.23, 0.32, 0.31)
S2: at (0.28, -0.93, 1.62); force (-3.25, 2.95, 1.10)
O3: at (-1.07, 0.35, 2.14); force (3.86, -3.31, -1.64)
C4: at (0.19, -1.10, -0.20); force (-0.33, 0.06, 0.18)
C5: at (-0.03, 0.23, -0.86); force (-0.14, 0.25, -0.05)
N6: at (0.98, 0.86, -1.32); force (0.04, -0.09, 0.05)
C7: at (-1.45, 0.76, -0.85); force (-0.03, -0.02, -0.14)
C8: at (-2.37, -0.17, -1.51); force (0.03, 0.01, 0.00)
N9: at (-3.07, -0.93, -2.03); force (0.01, -0.01, 0.00)
H10: at (1.98, 0.22, 2.74); force (0.02, 0.03, -0.04)
H11: at (1.83, 0.80, 1.05); force (-0.01, -0.03, 0.01)
H12: at (2.64, -0.76, 1.39); force (-0.08, -0.09, -0.04)
H13: at (-0.64, -1.78, -0.38); force (0.01, 0.01, -0.01)
H14: at (1.12, -1.55, -0.53); force (0.03, 0.03, 0.10)
H15: at (0.69, 1.75, -1.72); force (0.00, -0.03, 0.00)
H16: at (-1.75, 0.87, 0.19); force (0.04, -0.03, 0.18)
H17: at (-1.50, 1.73, -1.34); force (0.02, -0.03, -0.01)